Relaxed molecules, calculated positions (Å). Atoms in the order of the SMILES, hydrogens last

**CC(=O)C/C=C/C=C\C=C/C(F)F**

| atom | x (Å) | y (Å) | z (Å) |
| --- | --- | --- | --- |
| C1 | -0.781 | -4.964 | 0.521 |
| C2 | -1.386 | -3.646 | 0.118 |
| O3 | -2.533 | -3.359 | 0.369 |
| C4 | -0.469 | -2.698 | -0.641 |
| C5 | -0.992 | -1.305 | -0.717 |
| C6 | -0.267 | -0.219 | -0.417 |
| C7 | -0.812 | 1.122 | -0.492 |
| C8 | -0.166 | 2.276 | -0.218 |
| C9 | 1.222 | 2.372 | 0.194 |
| C10 | 1.892 | 3.496 | 0.492 |
| C11 | 1.329 | 4.869 | 0.466 |
| F12 | 2.030 | 5.640 | -0.413 |
| F13 | 1.481 | 5.450 | 1.690 |
| H14 | -0.052 | -4.793 | 1.315 |
| H15 | -0.246 | -5.414 | -0.315 |
| H16 | -1.556 | -5.635 | 0.879 |
| H17 | -0.366 | -3.128 | -1.646 |
| H18 | 0.529 | -2.726 | -0.200 |
| H19 | -2.027 | -1.192 | -1.019 |
| H20 | 0.761 | -0.348 | -0.099 |
| H21 | -1.850 | 1.187 | -0.796 |
| H22 | -0.730 | 3.192 | -0.317 |
| H23 | 1.776 | 1.445 | 0.264 |
| H24 | 2.934 | 3.449 | 0.783 |
| H25 | 0.278 | 4.932 | 0.198 |

**O=C[C@@H](CCl)Cc1ccc(Cl)cc1**

| atom | x (Å) | y (Å) | z (Å) |
| --- | --- | --- | --- |
| O1 | -0.667 | 0.161 | -3.856 |
| C2 | 0.361 | -0.063 | -3.272 |
| C3 | 0.476 | -0.200 | -1.770 |
| C4 | 1.750 | 0.466 | -1.279 |
| Cl5 | 1.720 | 2.229 | -1.575 |
| C6 | -0.792 | 0.265 | -1.056 |
| C7 | -0.727 | 0.026 | 0.426 |
| C8 | -0.925 | -1.253 | 0.950 |
| C9 | -0.828 | -1.496 | 2.314 |
| C10 | -0.527 | -0.444 | 3.168 |
| Cl11 | -0.406 | -0.736 | 4.870 |
| C12 | -0.328 | 0.839 | 2.677 |
| C13 | -0.428 | 1.064 | 1.308 |
| H14 | 1.307 | -0.204 | -3.829 |
| H15 | 0.620 | -1.274 | -1.582 |
| H16 | 1.880 | 0.326 | -0.211 |
| H17 | 2.622 | 0.083 | -1.804 |
| H18 | -1.640 | -0.262 | -1.492 |
| H19 | -0.942 | 1.324 | -1.262 |
| H20 | -1.169 | -2.071 | 0.283 |
| H21 | -0.989 | -2.486 | 2.715 |
| H22 | -0.099 | 1.646 | 3.357 |
| H23 | -0.270 | 2.061 | 0.920 |

**OB(O)C=C=COC(F)(F)F**

| atom | x (Å) | y (Å) | z (Å) |
| --- | --- | --- | --- |
| O1 | -2.013 | -0.888 | -0.127 |
| B2 | -1.481 | -1.017 | -1.371 |
| O3 | -2.150 | -1.721 | -2.318 |
| C4 | -0.102 | -0.384 | -1.775 |
| C5 | 0.522 | 0.408 | -0.942 |
| C6 | 1.056 | 1.197 | -0.049 |
| O7 | 1.958 | 0.678 | 0.894 |
| C8 | 1.473 | 0.648 | 2.149 |
| F9 | 0.381 | -0.121 | 2.252 |
| F10 | 2.405 | 0.157 | 2.938 |
| F11 | 1.130 | 1.860 | 2.591 |
| H12 | -1.450 | -0.405 | 0.482 |
| H13 | -2.975 | -2.077 | -1.984 |
| H14 | 0.345 | -0.600 | -2.738 |
| H15 | 0.898 | 2.264 | -0.004 |

**C=C(C)/C=C/C=N/C#CC**

| atom | x (Å) | y (Å) | z (Å) |
| --- | --- | --- | --- |
| C1 | 0.939 | -2.365 | -3.242 |
| C2 | 0.777 | -2.234 | -1.916 |
| C3 | 0.989 | -3.383 | -0.975 |
| C4 | 0.382 | -0.945 | -1.368 |
| C5 | 0.188 | -0.683 | -0.060 |
| C6 | -0.204 | 0.628 | 0.397 |
| N7 | -0.380 | 0.860 | 1.652 |
| C8 | -0.747 | 2.096 | 2.032 |
| C9 | -1.078 | 3.171 | 2.480 |
| C10 | -1.476 | 4.467 | 3.017 |
| H11 | 0.781 | -1.527 | -3.907 |
| H12 | 1.231 | -3.307 | -3.682 |
| H13 | 0.081 | -3.599 | -0.413 |
| H14 | 1.772 | -3.154 | -0.252 |
| H15 | 1.277 | -4.277 | -1.522 |
| H16 | 0.241 | -0.141 | -2.084 |
| H17 | 0.316 | -1.442 | 0.700 |
| H18 | -0.344 | 1.409 | -0.352 |
| H19 | -2.432 | 4.389 | 3.534 |
| H20 | -1.576 | 5.210 | 2.228 |
| H21 | -0.739 | 4.827 | 3.733 |

**O=[N+]([O-])Nc1ccc([N+](=O)[O-])cc1**

| atom | x (Å) | y (Å) | z (Å) |
| --- | --- | --- | --- |
| O1 | -3.039 | -0.910 | -1.019 |
| N2 | -2.511 | -1.967 | -0.750 |
| O3 | -3.052 | -3.047 | -0.605 |
| N4 | -1.118 | -1.996 | -0.641 |
| C5 | -0.395 | -0.838 | -0.281 |
| C6 | 0.514 | -0.943 | 0.771 |
| C7 | 1.311 | 0.138 | 1.114 |
| C8 | 1.165 | 1.317 | 0.402 |
| N9 | 1.997 | 2.470 | 0.766 |
| O10 | 2.784 | 2.328 | 1.689 |
| O11 | 1.848 | 3.498 | 0.123 |
| C12 | 0.268 | 1.440 | -0.646 |
| C13 | -0.511 | 0.350 | -1.002 |
| H14 | -0.875 | -2.851 | -0.164 |
| H15 | 0.596 | -1.869 | 1.324 |
| H16 | 2.022 | 0.083 | 1.923 |
| H17 | 0.197 | 2.375 | -1.180 |
| H18 | -1.200 | 0.419 | -1.826 |

**Cc1ccc(CC(=O)/C=C(\O)Br)cc1**

| atom | x (Å) | y (Å) | z (Å) |
| --- | --- | --- | --- |
| C1 | 2.682 | 2.210 | 2.044 |
| C2 | 1.807 | 1.144 | 1.448 |
| C3 | 0.737 | 0.613 | 2.165 |
| C4 | -0.050 | -0.401 | 1.628 |
| C5 | 0.212 | -0.910 | 0.360 |
| C6 | -0.644 | -1.991 | -0.246 |
| C7 | -1.413 | -1.501 | -1.453 |
| O8 | -1.335 | -2.113 | -2.527 |
| C9 | -2.228 | -0.317 | -1.305 |
| C10 | -2.932 | 0.112 | -2.383 |
| O11 | -2.925 | -0.462 | -3.556 |
| Br12 | -4.026 | 1.634 | -2.290 |
| C13 | 1.278 | -0.374 | -0.365 |
| C14 | 2.061 | 0.638 | 0.173 |
| H15 | 3.100 | 2.854 | 1.272 |
| H16 | 2.126 | 2.831 | 2.744 |
| H17 | 3.516 | 1.764 | 2.588 |
| H18 | 0.518 | 0.993 | 3.154 |
| H19 | -0.876 | -0.800 | 2.203 |
| H20 | -0.047 | -2.843 | -0.568 |
| H21 | -1.369 | -2.343 | 0.492 |
| H22 | -2.268 | 0.215 | -0.371 |
| H23 | -2.301 | -1.247 | -3.444 |
| H24 | 1.492 | -0.750 | -1.358 |
| H25 | 2.881 | 1.042 | -0.406 |